Conformers of Cn1cc(CC(=O)N[C@H]2CC[C@H]3NCCCN[C@@H]3C2)nc1C#N (calculated, isolated molecules, atoms numbered as in the SMILES, hydrogens last, ±0.1 kcal/mol)

| conformer | shape | ΔE (kcal/mol) |
| --- | --- | --- |
| 1 | C3-C4-C5-C6 106°; C4-C5-C6-O7 -129°; C5-C6-N8-C9 -167°; C6-N8-C9-C10 61°; hydrogen bond N8-H···N20 2.13 Å | 0.00 |
| 2 | C3-C4-C5-C6 115°; C4-C5-C6-O7 -143°; C5-C6-N8-C9 178°; C6-N8-C9-C10 162°; hydrogen bond N8-H···N20 2.14 Å | 0.40 |
| 3 | C3-C4-C5-C6 52°; C4-C5-C6-O7 -69°; C5-C6-N8-C9 -10°; C6-N8-C9-C10 167° | 1.18 |
| 4 | C3-C4-C5-C6 43°; C4-C5-C6-O7 -95°; C5-C6-N8-C9 -16°; C6-N8-C9-C10 143°; hydrogen bond N17-H···N20 2.30 Å | 1.49 |
| 5 | C3-C4-C5-C6 113°; C4-C5-C6-O7 -135°; C5-C6-N8-C9 179°; C6-N8-C9-C10 -70°; hydrogen bond N8-H···N20 2.15 Å | 1.77 |